Calculated bond dissociation enthalpies (gas phase, 298.15 K, some bonds left out, from a machine-learned potential, ±0.5 kcal/mol):

CC(C)(C)C1NC1Br

bond: radicals formed, bond dissociation enthalpy (kcal/mol)
- C-C: methyl radical ([CH3]) + C[C](C)C1NC1Br, 85.4
- C-C: tert-butyl radical (C[C](C)C) + BrC1[CH]N1, 95.2
- C-Br: CC(C)(C)C1[CH]N1 + bromine atom ([Br]), 75.1
- C-H: [CH2]C(C)(C)C1NC1Br + hydrogen atom ([H]), 102.8
- C-H: CC(C)(C)[C]1NC1Br + hydrogen atom ([H]), 103.3
- N-H: CC(C)(C)C1[N]C1Br + hydrogen atom ([H]), 96.2
- C-H: CC(C)(C)C1N[C]1Br + hydrogen atom ([H]), 101.6

Cc1ccc[nH]1

- C-C: methyl radical ([CH3]) + [c]1ccc[nH]1, 110.9
- C-H: [CH2]c1ccc[nH]1 + hydrogen atom ([H]), 87.0
- C-H: Cc1[c]cc[nH]1 + hydrogen atom ([H]), 119.2
- C-H: Cc1c[c]c[nH]1 + hydrogen atom ([H]), 119.2
- C-H: Cc1cc[c][nH]1 + hydrogen atom ([H]), 119.6

C#CCOC(=O)CC

- C-C: [C]#C + [CH2]OC(=O)CC, 121.0
- C-O: C#C[CH2] + CCC([O])=O, 74.6
- C-O: C#CC[O] + CC[C]=O, 100.0
- C-C: C#CCO[C]=O + ethyl radical ([CH2]C), 94.1
- C-C: C#CCOC([CH2])=O + methyl radical ([CH3]), 86.7
- C-H: [C]#CCOC(=O)CC + hydrogen atom ([H]), 133.7
- C-H: C#C[CH]OC(=O)CC + hydrogen atom ([H]), 87.4
- C-H: C#CCOC(=O)[CH]C + hydrogen atom ([H]), 93.6
- C-H: C#CCOC(=O)C[CH2] + hydrogen atom ([H]), 101.9

COC(C)=NCC1CC1

- C-O: methyl radical ([CH3]) + CC([O])=NCC1CC1, 71.8
- C-O: methoxy radical (C[O]) + C[C]=NCC1CC1, 96.0
- C-C: CO[C]=NCC1CC1 + methyl radical ([CH3]), 94.8
- C-N: COC(C)=[N] + [CH2]C1CC1, 77.4
- C-C: [CH2]N=C(C)OC + [CH]1CC1, 87.9
- C-H: [CH2]OC(C)=NCC1CC1 + hydrogen atom ([H]), 99.5
- C-H: [CH2]C(=NCC1CC1)OC + hydrogen atom ([H]), 95.5
- C-H: COC(C)=N[CH]C1CC1 + hydrogen atom ([H]), 85.0
- C-H: COC(C)=NC[C]1CC1 + hydrogen atom ([H]), 107.1
- C-H: COC(C)=NCC1[CH]C1 + hydrogen atom ([H]), 108.9